**Bond strengths, computed (gas phase, 298.15 K, ±0.5 kcal/mol)**

CC(C)CCCCCl

bond	radicals formed	bond dissociation enthalpy (kcal/mol)
C-H	[CH2]C(C)CCCCCl + [H]	101.7
C-H	CC(C)C[CH]CCCl + [H]	98.8
C-H	CC(C)[CH]CCCCl + [H]	98.7
C-H	CC(C)CC[CH]CCl + [H]	97.9
C-H	CC(C)CCC[CH]Cl + [H]	97.5
C-H	C[C](C)CCCCCl + [H]	96.9
C-C	[CH2]C(C)C + [CH2]CCCl	89.1
C-C	[CH2]CC(C)C + [CH2]CCl	88.9
C-C	[CH2]CCC(C)C + [CH2]Cl	88.7
C-C	[CH3] + C[CH]CCCCCl	88.0
C-C	C[CH]C + [CH2]CCCCl	87.1
C-Cl	[CH2]CCCC(C)C + [Cl]	85.1

O=C(O)CCCCCS

bond	radicals formed	bond dissociation enthalpy (kcal/mol)
O-H	[O]C(=O)CCCCCS + [H]	109.1
C-O	O=[C]CCCCCS + [OH]	109.0
C-H	O=C(O)C[CH]CCCS + [H]	99.3
C-H	O=C(O)CC[CH]CCS + [H]	97.8
C-H	O=C(O)CCC[CH]CS + [H]	97.7
C-H	O=C(O)[CH]CCCCS + [H]	94.2
C-H	O=C(O)CCCC[CH]S + [H]	93.8
C-C	O=[C]O + [CH2]CCCCS	93.0
C-C	[CH2]CC(=O)O + [CH2]CCS	89.0
C-C	[CH2]CCC(=O)O + [CH2]CS	88.1
S-H	O=C(O)CCCCC[S] + [H]	86.7
C-C	[CH2]C(=O)O + [CH2]CCCS	85.8
C-C	[CH2]CCCC(=O)O + [CH2]S	82.9
C-S	[CH2]CCCCC(=O)O + [SH]	74.5